## C58 fullerenes with a closed shell (±0.17 eV), calculated

| cage | pairs of pentagons that share an edge | roundness (shortest over longest axis) | energy above the lowest C58 cage with a closed shell (eV) |
| --- | --- | --- | --- |
| C58 no. 1157 | 7 | 0.87 | 2.96 |
| C58 no. 173 | 9 | 0.68 | 4.64 |
| C58 no. 823 | 6 | 0.75 | 1.96 |
| C58 no. 30 | 11 | 0.56 | 6.89 |
| C58 no. 307 | 8 | 0.70 | 3.61 |
| C58 no. 404 | 8 | 0.74 | 3.37 |
| C58 no. 841 | 8 | 0.67 | 4.66 |
| C58 no. 932 | 7 | 0.70 | 3.24 |

---

## Isomers of C56 with a closed shell (machine-learned potential, ±4 kcal/mol)

{"cage": "C56 no. 872", "pairs of pentagons that share an edge": "6", "roundness (shortest over longest axis)": "0.83", "energy above the lowest C56 cage with a closed shell (kcal/mol)": "41.2"}
{"cage": "C56 no. 912", "pairs of pentagons that share an edge": "6", "roundness (shortest over longest axis)": "0.80", "energy above the lowest C56 cage with a closed shell (kcal/mol)": "41.9"}
{"cage": "C56 no. 888", "pairs of pentagons that share an edge": "6", "roundness (shortest over longest axis)": "0.89", "energy above the lowest C56 cage with a closed shell (kcal/mol)": "54.0"}
{"cage": "C56 no. 887", "pairs of pentagons that share an edge": "7", "roundness (shortest over longest axis)": "0.84", "energy above the lowest C56 cage with a closed shell (kcal/mol)": "66.6"}
{"cage": "C56 no. 501", "pairs of pentagons that share an edge": "7", "roundness (shortest over longest axis)": "0.77", "energy above the lowest C56 cage with a closed shell (kcal/mol)": "72.5"}
{"cage": "C56 no. 452", "pairs of pentagons that share an edge": "7", "roundness (shortest over longest axis)": "0.75", "energy above the lowest C56 cage with a closed shell (kcal/mol)": "72.8"}
{"cage": "C56 no. 486", "pairs of pentagons that share an edge": "7", "roundness (shortest over longest axis)": "0.75", "energy above the lowest C56 cage with a closed shell (kcal/mol)": "75.0"}
{"cage": "C56 no. 819", "pairs of pentagons that share an edge": "8", "roundness (shortest over longest axis)": "0.84", "energy above the lowest C56 cage with a closed shell (kcal/mol)": "78.6"}
{"cage": "C56 no. 669", "pairs of pentagons that share an edge": "7", "roundness (shortest over longest axis)": "0.78", "energy above the lowest C56 cage with a closed shell (kcal/mol)": "81.4"}
{"cage": "C56 no. 583", "pairs of pentagons that share an edge": "8", "roundness (shortest over longest axis)": "0.79", "energy above the lowest C56 cage with a closed shell (kcal/mol)": "88.9"}
{"cage": "C56 no. 818", "pairs of pentagons that share an edge": "8", "roundness (shortest over longest axis)": "0.81", "energy above the lowest C56 cage with a closed shell (kcal/mol)": "91.8"}
{"cage": "C56 no. 526", "pairs of pentagons that share an edge": "8", "roundness (shortest over longest axis)": "0.77", "energy above the lowest C56 cage with a closed shell (kcal/mol)": "92.5"}
{"cage": "C56 no. 358", "pairs of pentagons that share an edge": "8", "roundness (shortest over longest axis)": "0.71", "energy above the lowest C56 cage with a closed shell (kcal/mol)": "93.9"}
{"cage": "C56 no. 415", "pairs of pentagons that share an edge": "8", "roundness (shortest over longest axis)": "0.73", "energy above the lowest C56 cage with a closed shell (kcal/mol)": "99.0"}
{"cage": "C56 no. 438", "pairs of pentagons that share an edge": "9", "roundness (shortest over longest axis)": "0.65", "energy above the lowest C56 cage with a closed shell (kcal/mol)": "134.5"}
{"cage": "C56 no. 454", "pairs of pentagons that share an edge": "9", "roundness (shortest over longest axis)": "0.70", "energy above the lowest C56 cage with a closed shell (kcal/mol)": "135.9"}
{"cage": "C56 no. 365", "pairs of pentagons that share an edge": "10", "roundness (shortest over longest axis)": "0.67", "energy above the lowest C56 cage with a closed shell (kcal/mol)": "143.4"}
{"cage": "C56 no. 163", "pairs of pentagons that share an edge": "10", "roundness (shortest over longest axis)": "0.59", "energy above the lowest C56 cage with a closed shell (kcal/mol)": "174.7"}
{"cage": "C56 no. 165", "pairs of pentagons that share an edge": "12", "roundness (shortest over longest axis)": "0.60", "energy above the lowest C56 cage with a closed shell (kcal/mol)": "181.1"}
{"cage": "C56 no. 2", "pairs of pentagons that share an edge": "18", "roundness (shortest over longest axis)": "0.43", "energy above the lowest C56 cage with a closed shell (kcal/mol)": "323.4"}